Bonds broken and formed, calculated (gas phase, 298.15 K, bond dissociation enthalpies in kcal/mol, from a machine-learned potential, ±0.6 kcal/mol)

Oc1cc(Cl)ccc1C(F)(F)F + ClCl → Cl + Oc1cc(Cl)c(Cl)cc1C(F)(F)F; broken H-C in Oc1cc(Cl)ccc1C(F)(F)F 116.1, Cl-Cl in ClCl 57.8; formed H-Cl in Cl 103.0, C-Cl in Oc1cc(Cl)c(Cl)cc1C(F)(F)F 96.8; ΔH 173.9 - 199.8 = -25.9 kcal/mol

CC(C)(C)c1cccc(-c2ccc(Cl)cc2)c1 + ClCl → Cl + CC(C)(C)c1cccc(-c2ccc(Cl)cc2Cl)c1; broken H-C in CC(C)(C)c1cccc(-c2ccc(Cl)cc2)c1 112.6, Cl-Cl in ClCl 57.8; formed H-Cl in Cl 103.0, C-Cl in CC(C)(C)c1cccc(-c2ccc(Cl)cc2Cl)c1 94.8; ΔH 170.4 - 197.8 = -27.4 kcal/mol